Conformers, computed (isolated molecules, atoms numbered as in the SMILES, hydrogens last, ±0.1 kcal/mol)

CC(C)c1ccc2nc(O)[nH]c2c1:

| conformer | shape | ΔE (kcal/mol) |
| --- | --- | --- |
| 1 | C1-C2-C4-C5 -62°; N8-C9-O10-H23 0° | 0.00 |
| 2 | C1-C2-C4-C5 117°; N8-C9-O10-H23 0° | 0.05 |
| 3 | C1-C2-C4-C5 -62°; N8-C9-O10-H23 -180° | 6.77 |
| 4 | C1-C2-C4-C5 117°; N8-C9-O10-H23 180° | 6.83 |

CC(C)c1nc2ccc(C(N)=O)cc2[nH]1:

| conformer | shape | ΔE (kcal/mol) |
| --- | --- | --- |
| 1 | C1-C2-C4-N5 61°; C8-C9-C10-N11 -18°; C9-C10-N11-H25 -171° | 0.00 |
| 2 | C1-C2-C4-N5 138°; C8-C9-C10-N11 17°; C9-C10-N11-H25 172° | 0.23 |
| 3 | C1-C2-C4-N5 62°; C8-C9-C10-N11 -159°; C9-C10-N11-H25 27° | 1.05 |
| 4 | C1-C2-C4-N5 -118°; C8-C9-C10-N11 158°; C9-C10-N11-H25 -26° | 1.30 |

CC(C)c1nc2ccc(CN)cc2[nH]1:

| conformer | shape | ΔE (kcal/mol) |
| --- | --- | --- |
| 1 | C1-C2-C4-N5 55°; C8-C9-C10-N11 147°; C9-C10-N11-H26 -67° | 0.00 |
| 2 | C1-C2-C4-N5 62°; C8-C9-C10-N11 84°; C9-C10-N11-H26 57° | 0.19 |
| 3 | C1-C2-C4-N5 70°; C8-C9-C10-N11 -132°; C9-C10-N11-H26 51° | 1.01 |
| 4 | C1-C2-C4-N5 -72°; C8-C9-C10-N11 -21°; C9-C10-N11-H26 67° | 1.11 |

CC(C)c1nc2ccc(CO)cc2[nH]1:

| conformer | shape | ΔE (kcal/mol) |
| --- | --- | --- |
| 1 | C1-C2-C4-N5 62°; C8-C9-C10-O11 106°; C9-C10-O11-H26 -49° | 0.00 |
| 2 | C1-C2-C4-N5 118°; C8-C9-C10-O11 106°; C9-C10-O11-H26 -50° | 0.20 |
| 3 | C1-C2-C4-N5 61°; C8-C9-C10-O11 164°; C9-C10-O11-H26 173° | 0.73 |
| 4 | C1-C2-C4-N5 -63°; C8-C9-C10-O11 43°; C9-C10-O11-H26 -169° | 1.49 |
| 5 | C1-C2-C4-N5 -118°; C8-C9-C10-O11 43°; C9-C10-O11-H26 -169° | 1.71 |

CC(C)c1nc2ccc(S(C)(=O)=O)cc2[nH]1:

| conformer | shape | ΔE (kcal/mol) |
| --- | --- | --- |
| 1 | C1-C2-C4-N5 -77°; C8-C9-S10-C11 83° | 0.00 |
| 2 | C1-C2-C4-N5 -61°; C8-C9-S10-C11 -81° | 0.01 |
| 3 | C1-C2-C4-N5 163°; C8-C9-S10-C11 84° | 0.23 |
| 4 | C1-C2-C4-N5 142°; C8-C9-S10-C11 83° | 0.24 |
| 5 | C1-C2-C4-N5 118°; C8-C9-S10-C11 -81° | 0.25 |

CC(C)c1nc2ccc([N+](=O)[O-])cc2[nH]1:

| conformer | shape | ΔE (kcal/mol) |
| --- | --- | --- |
| 1 | C1-C2-C4-N5 61°; C8-C9-N10-O11 -179° | 0.00 |
| 2 | C1-C2-C4-N5 118°; C8-C9-N10-O11 -180° | 0.24 |